Bond lengths and angles (calculated, gas phase, atoms numbered as in the SMILES, hydrogens last)

C#C[C@@H]1CCCN(/C=N/O[P@@](C)CNN)[C@@H]([C@@H](O)B(O)O)C1

bond	length (Å)
C1#C2	1.206
C2-C3	1.465
C3-C4	1.538
C4-C5	1.522
C5-C6	1.525
C6-N7	1.452
N7-C8	1.348
C8=N9	1.291
N9-O10	1.447
O10-P11	1.654
P11-C12	1.826
P11-C13	1.866
C13-N14	1.464
N14-N15	1.437
N7-C16	1.458
C16-C17	1.542
C17-O18	1.433
C17-B19	1.590
B19-O20	1.362
B19-O21	1.363
C16-C22	1.524
C22-C3	1.540
C1-H23	1.062
C3-H24	1.093
C4-H25	1.091
C4-H26	1.094
C5-H27	1.093
C5-H28	1.092
C6-H29	1.091
C6-H30	1.090
C8-H31	1.086
C12-H32	1.090
C12-H33	1.088
C12-H34	1.090
C13-H35	1.090
C13-H36	1.098
N14-H37	1.015
N15-H38	1.017
N15-H39	1.013
C16-H40	1.092
C17-H41	1.095
O18-H42	0.962
O20-H43	0.977
O21-H44	0.969
C22-H45	1.088
C22-H46	1.093

angle	value (degrees)
C1-C2-C3	178.3
C2-C3-C4	111.6
C2-C3-C22	112.0
C4-C3-C22	112.8
C3-C4-C5	115.8
C4-C5-C6	114.2
C5-C6-N7	112.9
C6-N7-C8	118.4
C6-N7-C16	121.8
C8-N7-C16	119.6
N7-C8-N9	122.9
C8-N9-O10	107.1
N9-O10-P11	108.1
O10-P11-C12	94.0

C#C[C@@H]1CCCN(/C=N/O[P@@](C)CNN)[C@H]([C@H](O)B(O)O)C1

bond	length (Å)
C1#C2	1.206
C2-C3	1.467
C3-C4	1.544
C4-C5	1.528
C5-C6	1.524
C6-N7	1.457
N7-C8	1.352
C8=N9	1.289
N9-O10	1.435
O10-P11	1.668
P11-C12	1.829
P11-C13	1.847
C13-N14	1.456
N14-N15	1.425
N7-C16	1.465
C16-C17	1.544
C17-O18	1.433
C17-B19	1.588
B19-O20	1.367
B19-O21	1.351
C16-C22	1.528
C22-C3	1.545
C1-H23	1.062
C3-H24	1.092
C4-H25	1.093
C4-H26	1.091
C5-H27	1.092
C5-H28	1.092
C6-H29	1.091
C6-H30	1.090
C8-H31	1.086
C12-H32	1.091
C12-H33	1.089
C12-H34	1.091
C13-H35	1.093
C13-H36	1.093
N14-H37	1.011
N15-H38	1.018
N15-H39	1.011
C16-H40	1.091
C17-H41	1.092
O18-H42	0.961
O20-H43	0.960
O21-H44	0.968
C22-H45	1.090
C22-H46	1.090

angle	value (degrees)
C1-C2-C3	179.1
C2-C3-C4	110.9
C2-C3-C22	111.1
C4-C3-C22	115.2
C3-C4-C5	115.4
C4-C5-C6	115.5
C5-C6-N7	114.5
C6-N7-C8	118.3
C6-N7-C16	115.7
C8-N7-C16	122.4
N7-C8-N9	122.4
C8-N9-O10	108.2
N9-O10-P11	108.6
O10-P11-C12	101.0

O=C(O)[C@@H]1NC[C@@H]2CCC[C@@H]2O1

bond	length (Å)
O1=C2	1.201
C2-O3	1.341
C2-C4	1.517
C4-N5	1.426
N5-C6	1.460
C6-C7	1.526
C7-C8	1.539
C8-C9	1.548
C9-C10	1.537
C10-C11	1.513
C11-O12	1.428
O12-C4	1.424
C11-C7	1.530
O3-H13	0.966
C4-H14	1.095
N5-H15	1.013
C6-H16	1.089
C6-H17	1.093
C7-H18	1.093
C8-H19	1.090
C8-H20	1.089
C9-H21	1.088
C9-H22	1.088
C10-H23	1.088
C10-H24	1.091
C11-H25	1.096

angle	value (degrees)
O1-C2-O3	123.9
O1-C2-C4	124.1
O3-C2-C4	112.0
C2-C4-N5	109.2
C2-C4-O12	104.2
N5-C4-O12	114.8
C4-N5-C6	111.1
N5-C6-C7	112.9
C6-C7-C8	115.4
C6-C7-C11	111.6
C8-C7-C11	103.6
C7-C8-C9	106.2
C8-C9-C10	105.5
C9-C10-C11	103.8

O=C(O)[C@@H]1NC[C@@H]2CCC[C@H]2O1

bond	length (Å)
O1=C2	1.195
C2-O3	1.342
C2-C4	1.546
C4-N5	1.454
N5-C6	1.477
C6-C7	1.514
C7-C8	1.521
C8-C9	1.555
C9-C10	1.551
C10-C11	1.513
C11-O12	1.417
O12-C4	1.404
C11-C7	1.519
O3-H13	0.973
C4-H14	1.090
N5-H15	1.011
C6-H16	1.089
C6-H17	1.094
C7-H18	1.096
C8-H19	1.088
C8-H20	1.092
C9-H21	1.088
C9-H22	1.088
C10-H23	1.087
C10-H24	1.090
C11-H25	1.098

angle	value (degrees)
O1-C2-O3	122.8
O1-C2-C4	124.2
O3-C2-C4	112.9
C2-C4-N5	108.6
C2-C4-O12	111.9
N5-C4-O12	116.2
C4-N5-C6	113.3
N5-C6-C7	109.8
C6-C7-C8	120.7
C6-C7-C11	108.6
C8-C7-C11	101.3
C7-C8-C9	103.5
C8-C9-C10	106.4
C9-C10-C11	102.9

O=C(O)[C@@H]1NC[C@H]2CCC[C@@H]2O1

bond	length (Å)
O1=C2	1.201
C2-O3	1.340
C2-C4	1.517
C4-N5	1.427
N5-C6	1.466
C6-C7	1.516
C7-C8	1.522
C8-C9	1.555
C9-C10	1.550
C10-C11	1.513
C11-O12	1.413
O12-C4	1.434
C11-C7	1.520
O3-H13	0.966
C4-H14	1.095
N5-H15	1.013
C6-H16	1.089
C6-H17	1.094
C7-H18	1.096
C8-H19	1.088
C8-H20	1.092
C9-H21	1.088
C9-H22	1.088
C10-H23	1.090
C10-H24	1.087
C11-H25	1.103

angle	value (degrees)
O1-C2-O3	123.9
O1-C2-C4	124.3
O3-C2-C4	111.8
C2-C4-N5	109.0
C2-C4-O12	104.3
N5-C4-O12	115.8
C4-N5-C6	113.1
N5-C6-C7	110.0
C6-C7-C8	120.8
C6-C7-C11	108.7
C8-C7-C11	101.4
C7-C8-C9	103.7
C8-C9-C10	106.4
C9-C10-C11	102.8